Electron affinities of radicals, computed (isolated molecules, 298.15 K, from a machine-learned potential, ±0.5 kcal/mol):

| radical | anion | electron affinity (kcal/mol) |
| --- | --- | --- |
| [C]#CCC1CCC(c2ccc(F)cc2)C1=O | [C-]#CCC1CCC(c2ccc(F)cc2)C1=O | 79.4 |
| C#CC[C]1CCC(c2ccc(F)cc2)C1=O | C#CC[C-]1CCC(c2ccc(F)cc2)C1=O | 49.4 |
| C#CCC1CC[C](c2ccc(F)cc2)C1=O | C#CCC1CC[C-](c2ccc(F)cc2)C1=O | 52.4 |
| N#C[CH]CC(=O)S | N#C[CH-]CC(=O)S | 47.8 |
| N#CC[CH]C(=O)S | N#CC[CH-]C(=O)S | 62.0 |
| N#CCCC(=O)[S] | N#CCCC(=O)[S-] | 77.6 |
| CC([O])(O)CC1CC1 | CC([O-])(O)CC1CC1 | 57.4 |